Vibrations (calculated, gas phase, harmonic)

C=C(CO/C=C\F)SC, C6H9FOS:

Vibrational wavenumbers, cm⁻¹: 23, 61, 82, 99, 172, 189, 205, 255, 352, 380, 432, 524, 594, 630, 714, 738, 743, 782, 866, 907, 946, 970, 980, 998, 1043, 1109, 1157, 1236, 1281, 1312, 1356, 1381, 1419, 1443, 1480, 1495, 1507, 1652, 1753, 3037, 3053, 3112, 3146, 3147, 3156, 3192, 3242, 3254
Zero-point energy: 88.1 kcal/mol
Entropy at 298.15 K (vibrations below 60 cm^-1 counted as 60): 427.8 J/(mol K)
Rotational constants (GHz): 2.195, 0.763, 0.664

COc1ccc(COC(=N)CB(O)O)cc1, C10H14BNO4:

Vibrational wavenumbers, cm⁻¹: 18, 25, 42, 68, 77, 91, 124, 166, 212, 235, 268, 285, 313, 365, 368, 423, 427, 439, 474, 505, 524, 565, 607, 621, 646, 681, 704, 728, 774, 802, 824, 836, 846, 860, 868, 900, 954, 984, 1008, 1017, 1032, 1038, 1082, 1084, 1095, 1131, 1155, 1183, 1195, 1213, 1223, 1247, 1282, 1298, 1336, 1352, 1360, 1387, 1420, 1448, 1455, 1457, 1480, 1497, 1507, 1518, 1557, 1630, 1663, 1710, 3022, 3042, 3087, 3091, 3122, 3150, 3160, 3165, 3196, 3210, 3221, 3531, 3789, 3850
Zero-point energy: 152.0 kcal/mol
Entropy at 298.15 K (vibrations below 60 cm^-1 counted as 60): 528.4 J/(mol K)
Rotational constants (GHz): 0.841, 0.284, 0.245